# Enthalpies of isomers (computed, gas phase, 298.15 K)

## C10H8F3NO2 (±0.3 kcal/mol)

| isomer | relative enthalpy (kcal/mol) |
| --- | --- |
| O=C/C(Cc1ccc(C(F)(F)F)cc1)=N/O | 0.0 |
| O=C/C(Cc1ccc(C(F)(F)F)cc1)=N\O | 4.0 |

## C6H12O2S (±0.4 kcal/mol)

| isomer | relative enthalpy (kcal/mol) |
| --- | --- |
| CS[C@@H](C)CCC(=O)O | 0.0 |
| O[C@@H]1CC[C@@H](S)C[C@@H]1O | 10.8 |
| CO[C@@](O)(S)CC1CC1 | 43.5 |

## C16H24ClF2NO2 (±0.3 kcal/mol)

| isomer | relative enthalpy (kcal/mol) |
| --- | --- |
| NC(=O)[C@@]12CCCC[C@@]13C[C@@H](C(F)F)CO[C@]3(Cl)CCCC2 | 0.0 |
| NC(=O)[C@@]12CCCC[C@@]13C[C@H](C(F)F)CO[C@@]3(Cl)CCCC2 | 3.3 |
| NC(=O)[C@@]12CCCC[C@@]13C[C@H](C(F)F)CO[C@]3(Cl)CCCC2 | 4.0 |
| NC(=O)[C@@]12CCCC[C@]13C[C@@H](C(F)F)CO[C@@]3(Cl)CCCC2 | 17.1 |

## C8H15BO3 (±0.2 kcal/mol)

| isomer | relative enthalpy (kcal/mol) |
| --- | --- |
| CC(=O)[C@H]1CC[C@H](B(O)O)CC1 | 0.0 |
| CC(=O)[C@H]1CC[C@@H](B(O)O)CC1 | 1.0 |

## C12H13NO4 (±0.3 kcal/mol)

| isomer | relative enthalpy (kcal/mol) |
| --- | --- |
| C=CO[C@@H](/C=C/c1ccc(OC)cc1)[N+](=O)[O-] | 0.0 |
| C=CO[C@@H](/C=C\c1ccc(OC)cc1)[N+](=O)[O-] | 1.5 |

## C13H17N5O3Si (±0.9 kcal/mol)

| isomer | relative enthalpy (kcal/mol) |
| --- | --- |
| C[Si](C)(C)CC(=O)N(CC(=O)c1cccnc1)c1nnno1 | 0.0 |
| C[Si](C)(CC(=O)OCOCc1cnncn1)c1ccnnc1 | 16.3 |